**Isomers (computed, gas phase, 298.15 K)**

C10H10N2O4 (±1.1 kJ/mol):

isomer: relative enthalpy (kJ/mol)
NCC(=O)/C=C(\O)c1ccc([N+](=O)[O-])cc1: 0.0
NCC(=O)/C=C(/O)c1ccc([N+](=O)[O-])cc1: 54.5

C11H12O3S (±1 kJ/mol):

C=C(CO/C=C/c1cccs1)OC(C)=O: 2.2
C=C(CO/C=C\c1cccs1)OC(C)=O: 0.0

C11H11NO5S (±3 kJ/mol):

O=C(O)CCOC(=S)Cc1ccc([N+](=O)[O-])cc1: 179.0
CSCC(=O)OC(=O)Cc1ccc([N+](=O)[O-])cc1: 171.2
CS(=O)(=O)[C@@H](C=O)/C=C/c1ccc([N+](=O)[O-])cc1: 315.3
C[S@@](=O)CC(=O)C(=O)Cc1ccc([N+](=O)[O-])cc1: 308.4
C[S@@](=O)[C@H]1C(=O)OC[C@@H]1c1ccc([N+](=O)[O-])cc1: 256.5
C[S@@](=O)/C(O)=C/C(=O)Cc1ccc([N+](=O)[O-])cc1: 304.1
CS(=O)(=O)COC(=O)OCc1ccc(C#N)cc1: 0.0
O=C(O)CCC(=S)OCc1ccc([N+](=O)[O-])cc1: 180.0
C[S@@](=O)[C@H](O)/C=C\C(=O)c1ccc([N+](=O)[O-])cc1: 337.6

C9H10F3N3O5S (±1.3 kJ/mol):

O=C(N[C@@H]1C[C@@H](OC(F)(F)F)[C@@H](S)CO1)c1nc(O)no1: 0.0
O=C(N[C@@H]1C[C@H](OC(F)(F)F)[C@@H](S)CO1)c1nc(O)no1: 3.7
O=C(N[C@@H]1C[C@H](OC(F)(F)F)[C@H](S)CO1)c1nc(O)no1: 3.4

C4H6F3NO2Si (±0.9 kJ/mol):

O=C1N[C@@H](OC(F)(F)F)[C@H]1[SiH3]: 0.0
O=C1N[C@@H](OC(F)(F)F)[C@@H]1[SiH3]: 1.2

C9H12O2S (±2 kJ/mol):

CS/C=C/C=C/C=C\OC(C)=O: 23.8
C=CC[C@@H](O)[C@@H](O)c1cccs1: 4.9
C[S@@](=O)/C=C/C=C/C=C\[C@@H]1CO1: 253.3
COC/C=C(\O)Cc1cccs1: 30.6
CS/C=C/C=C/C=C/CC(=O)O: 0.0